Bonds broken and formed, computed (gas phase, 298.15 K, bond dissociation enthalpies in kcal/mol, from a machine-learned potential, ±0.6 kcal/mol)

FC(F)(F)OCN=CCCl + C → CCOC(F)(F)F + N=CCCl: ΔH -0.2 kcal/mol
  broken: C-N in FC(F)(F)OCN=CCCl 78.6, C-H in C 104.7
  formed: C-C in CCOC(F)(F)F 92.0, N-H in N=CCCl 91.5

CC(=O)Nc1nc(-c2ccccc2)cs1 + O → CC(=O)O + Nc1nc(-c2ccccc2)cs1: ΔH 2.8 kcal/mol
  broken: C-N in CC(=O)Nc1nc(-c2ccccc2)cs1 80.5, O-H in O 118.6
  formed: C-O in CC(=O)O 109.3, N-H in Nc1nc(-c2ccccc2)cs1 87.0

CC(=O)CC(CCCN)Cc1ccccc1 + O → CC(=O)CC(O)CCCN + Cc1ccccc1: ΔH 8.3 kcal/mol
  broken: C-C in CC(=O)CC(CCCN)Cc1ccccc1 76.1, O-H in O 118.6
  formed: C-O in CC(=O)CC(O)CCCN 96.9, C-H in Cc1ccccc1 89.5